**Conformers of C[C@@H]1CCC[C@]1(Br)[P@](C)CCCO (calculated, gas phase, atoms numbered as in the SMILES, hydrogens last, machine-learned potential, ±0.1 kcal/mol)**

{"conformer": "1", "shape": "C5-C6-P8-C9 175°; C6-P8-C10-C11 -81°; P8-C10-C11-C12 -57°; C10-C11-C12-O13 76°; C11-C12-O13-H33 -67°", "energy_above_the_lowest_kcal_per_mol": 0.00}
{"conformer": "2", "shape": "C5-C6-P8-C9 175°; C6-P8-C10-C11 -179°; P8-C10-C11-C12 174°; C10-C11-C12-O13 -62°; C11-C12-O13-H33 -67°", "energy_above_the_lowest_kcal_per_mol": 1.02}
{"conformer": "3", "shape": "C5-C6-P8-C9 174°; C6-P8-C10-C11 -179°; P8-C10-C11-C12 179°; C10-C11-C12-O13 64°; C11-C12-O13-H33 -177°", "energy_above_the_lowest_kcal_per_mol": 1.17}
{"conformer": "4", "shape": "C5-C6-P8-C9 175°; C6-P8-C10-C11 -179°; P8-C10-C11-C12 179°; C10-C11-C12-O13 180°; C11-C12-O13-H33 -179°", "energy_above_the_lowest_kcal_per_mol": 1.18}
{"conformer": "5", "shape": "C5-C6-P8-C9 175°; C6-P8-C10-C11 -171°; P8-C10-C11-C12 73°; C10-C11-C12-O13 61°; C11-C12-O13-H33 66°", "energy_above_the_lowest_kcal_per_mol": 1.29}